Calculated torsional energies (gas phase, the rest relaxed at each angle, atoms numbered as in the SMILES, hydrogens last, from a machine-learned potential, ±0.004 eV)

CC(=O)N1C=CC=CC1:

{"c1_c2_n4_c5_angle_degrees": -150, "energy_ev": 0.116}
{"c1_c2_n4_c5_angle_degrees": -120, "energy_ev": 0.379}
{"c1_c2_n4_c5_angle_degrees": -90, "energy_ev": 0.568}
{"c1_c2_n4_c5_angle_degrees": -60, "energy_ev": 0.248}
{"c1_c2_n4_c5_angle_degrees": -30, "energy_ev": 0.041}
{"c1_c2_n4_c5_angle_degrees": 0, "energy_ev": 0.001}
{"c1_c2_n4_c5_angle_degrees": 30, "energy_ev": 0.041}
{"c1_c2_n4_c5_angle_degrees": 60, "energy_ev": 0.248}
{"c1_c2_n4_c5_angle_degrees": 90, "energy_ev": 0.568}
{"c1_c2_n4_c5_angle_degrees": 120, "energy_ev": 0.379}
{"c1_c2_n4_c5_angle_degrees": 150, "energy_ev": 0.116}
{"c1_c2_n4_c5_angle_degrees": 180, "energy_ev": 0.069}

Cc1cccc(CN)c1:

{"c5_c6_c7_n8_angle_degrees": -150, "energy_ev": 0.029}
{"c5_c6_c7_n8_angle_degrees": -120, "energy_ev": 0.015}
{"c5_c6_c7_n8_angle_degrees": -90, "energy_ev": 0.000}
{"c5_c6_c7_n8_angle_degrees": -60, "energy_ev": 0.014}
{"c5_c6_c7_n8_angle_degrees": -30, "energy_ev": 0.027}
{"c5_c6_c7_n8_angle_degrees": 0, "energy_ev": 0.024}
{"c5_c6_c7_n8_angle_degrees": 30, "energy_ev": 0.027}
{"c5_c6_c7_n8_angle_degrees": 60, "energy_ev": 0.014}
{"c5_c6_c7_n8_angle_degrees": 90, "energy_ev": 0.000}
{"c5_c6_c7_n8_angle_degrees": 120, "energy_ev": 0.015}
{"c5_c6_c7_n8_angle_degrees": 150, "energy_ev": 0.029}
{"c5_c6_c7_n8_angle_degrees": 180, "energy_ev": 0.026}

CC(C)=NO:

{"c2_n4_o5_h12_angle_degrees": -150, "energy_ev": 0.063}
{"c2_n4_o5_h12_angle_degrees": -120, "energy_ev": 0.209}
{"c2_n4_o5_h12_angle_degrees": -90, "energy_ev": 0.326}
{"c2_n4_o5_h12_angle_degrees": -60, "energy_ev": 0.341}
{"c2_n4_o5_h12_angle_degrees": -30, "energy_ev": 0.290}
{"c2_n4_o5_h12_angle_degrees": 0, "energy_ev": 0.258}
{"c2_n4_o5_h12_angle_degrees": 30, "energy_ev": 0.290}
{"c2_n4_o5_h12_angle_degrees": 60, "energy_ev": 0.341}
{"c2_n4_o5_h12_angle_degrees": 90, "energy_ev": 0.326}
{"c2_n4_o5_h12_angle_degrees": 120, "energy_ev": 0.209}
{"c2_n4_o5_h12_angle_degrees": 150, "energy_ev": 0.063}
{"c2_n4_o5_h12_angle_degrees": 180, "energy_ev": 0.000}

FC(F)(F)c1nccc(C2CCC2)n1:

{"f1_c2_c5_n6_angle_degrees": -150, "energy_ev": 0.004}
{"f1_c2_c5_n6_angle_degrees": -120, "energy_ev": 0.000}
{"f1_c2_c5_n6_angle_degrees": -90, "energy_ev": 0.004}
{"f1_c2_c5_n6_angle_degrees": -60, "energy_ev": 0.003}
{"f1_c2_c5_n6_angle_degrees": -30, "energy_ev": 0.004}
{"f1_c2_c5_n6_angle_degrees": 0, "energy_ev": 0.000}
{"f1_c2_c5_n6_angle_degrees": 30, "energy_ev": 0.004}
{"f1_c2_c5_n6_angle_degrees": 60, "energy_ev": 0.003}
{"f1_c2_c5_n6_angle_degrees": 90, "energy_ev": 0.004}
{"f1_c2_c5_n6_angle_degrees": 120, "energy_ev": 0.000}
{"f1_c2_c5_n6_angle_degrees": 150, "energy_ev": 0.004}
{"f1_c2_c5_n6_angle_degrees": 180, "energy_ev": 0.004}